Computed conformers (isolated molecules, atoms numbered as in the SMILES, hydrogens last, from a machine-learned potential, ±0.1 kcal/mol)

**CC(=O)NC(=O)[C@H]1CC[C@]2(O)CS[C@H](OCC(F)F)N[C@H]2C1**

conformer,shape,relative energy (kcal/mol)
1,C1-C2-N4-C5 0°; C2-N4-C5-O6 1°; N4-C5-C7-C8 -63°; C9-C10-O11-H32 178°; S13-C14-O15-C16 66°; C5 on C7 equatorial; O11 on C10 axial; C12 on C10 equatorial; N20 on C21 equatorial; C9 on C10 equatorial; O11 on C10 axial; O15 on C14 axial; C22 on C21 equatorial,0.00
2,C1-C2-N4-C5 0°; C2-N4-C5-O6 1°; N4-C5-C7-C8 -57°; C9-C10-O11-H32 176°; S13-C14-O15-C16 66°; C5 on C7 equatorial; O11 on C10 axial; C12 on C10 equatorial; N20 on C21 equatorial; C9 on C10 equatorial; O11 on C10 axial; O15 on C14 axial; C22 on C21 equatorial,1.02
3,C1-C2-N4-C5 1°; C2-N4-C5-O6 -2°; N4-C5-C7-C8 157°; C9-C10-O11-H32 173°; S13-C14-O15-C16 55°; C5 on C7 equatorial; O11 on C10 axial; C12 on C10 equatorial; N20 on C21 equatorial; C9 on C10 equatorial; O11 on C10 axial; O15 on C14 axial; C22 on C21 equatorial,1.78
4,C1-C2-N4-C5 -180°; C2-N4-C5-O6 3°; N4-C5-C7-C8 75°; C9-C10-O11-H32 170°; S13-C14-O15-C16 67°; C5 on C7 equatorial; O11 on C10 axial; C12 on C10 equatorial; N20 on C21 equatorial; C9 on C10 equatorial; O11 on C10 axial; O15 on C14 axial; C22 on C21 equatorial,6.01
5,C1-C2-N4-C5 -177°; C2-N4-C5-O6 -2°; N4-C5-C7-C8 163°; C9-C10-O11-H32 173°; S13-C14-O15-C16 69°; C5 on C7 equatorial; O11 on C10 axial; C12 on C10 equatorial; N20 on C21 equatorial; C9 on C10 equatorial; O11 on C10 axial; O15 on C14 axial; C22 on C21 equatorial,7.21

**CC(=O)NC(=O)[C@H]1CC[C@@]2(O)CS[C@@H](OCC(F)F)N[C@H]2C1**

conformer,shape,relative energy (kcal/mol)
1,C1-C2-N4-C5 3°; C2-N4-C5-O6 -2°; N4-C5-C7-C8 163°; C9-C10-O11-H32 -41°; S13-C14-O15-C16 -166°; C5 on C7 equatorial; O11 on C10 equatorial; C12 on C10 axial; N20 on C21 equatorial; C9 on C10 equatorial; O11 on C10 axial; O15 on C14 axial; C22 on C21 axial,0.00
2,C1-C2-N4-C5 0°; C2-N4-C5-O6 -2°; N4-C5-C7-C8 145°; C9-C10-O11-H32 174°; S13-C14-O15-C16 -70°,0.74
3,C1-C2-N4-C5 -1°; C2-N4-C5-O6 3°; N4-C5-C7-C8 76°; C9-C10-O11-H32 174°; S13-C14-O15-C16 -166°,3.42
4,C1-C2-N4-C5 -179°; C2-N4-C5-O6 178°; N4-C5-C7-C8 -61°; C9-C10-O11-H32 170°; S13-C14-O15-C16 -157°,4.20

**CC(=O)NC(=O)C1CCCC1**

conformer,shape,relative energy (kcal/mol)
1,C1-C2-N4-C5 -1°; C2-N4-C5-O6 3°; N4-C5-C7-C8 -165°,0.00
2,C1-C2-N4-C5 0°; C2-N4-C5-O6 3°; N4-C5-C7-C8 -152°,0.03
3,C1-C2-N4-C5 1°; C2-N4-C5-O6 -3°; N4-C5-C7-C8 -87°,0.04
4,C1-C2-N4-C5 0°; C2-N4-C5-O6 -2°; N4-C5-C7-C8 -78°,0.25
5,C1-C2-N4-C5 180°; C2-N4-C5-O6 177°; N4-C5-C7-C8 -75°,0.72

**CC(=O)NC(=O)[C@H]1Cc2cc([Si](C)(C)CBr)ccc2C[C@@]1(N)O**

conformer,shape,relative energy (kcal/mol)
1,C1-C2-N4-C5 -1°; C2-N4-C5-O6 3°; N4-C5-C7-C8 89°; C10-C11-Si12-C13 -172°; C11-Si12-C15-Br16 62°; hydrogen bond O23-H···O6 2.06 Å,0.00
2,C1-C2-N4-C5 -3°; C2-N4-C5-O6 -2°; N4-C5-C7-C8 -76°; C10-C11-Si12-C13 -140°; C11-Si12-C15-Br16 -180°; hydrogen bond N4-H···O23 2.00 Å,1.14
3,C1-C2-N4-C5 -2°; C2-N4-C5-O6 -2°; N4-C5-C7-C8 -76°; C10-C11-Si12-C13 158°; C11-Si12-C15-Br16 -62°; hydrogen bond N4-H···O23 2.00 Å,1.50
4,C1-C2-N4-C5 -1°; C2-N4-C5-O6 -3°; N4-C5-C7-C8 -76°; C10-C11-Si12-C13 -174°; C11-Si12-C15-Br16 -60°; hydrogen bond N4-H···O23 2.00 Å,1.66
5,C1-C2-N4-C5 173°; C2-N4-C5-O6 -164°; N4-C5-C7-C8 64°; C10-C11-Si12-C13 14°; C11-Si12-C15-Br16 -66°; hydrogen bond O23-H···O6 2.12 Å,2.90

**CC(=O)NC(=O)C[Si@](C)(CBr)c1cc(C(F)(F)F)ccn1**

conformer,shape,relative energy (kcal/mol)
1,C1-C2-N4-C5 -6°; C2-N4-C5-O6 -1°; N4-C5-C7-Si8 77°; C5-C7-Si8-C9 152°; C7-Si8-C10-Br11 178°; hydrogen bond N4-H···N21 1.99 Å,0.00
2,C1-C2-N4-C5 7°; C2-N4-C5-O6 -2°; N4-C5-C7-Si8 -81°; C5-C7-Si8-C9 -51°; C7-Si8-C10-Br11 -179°; hydrogen bond N4-H···N21 2.06 Å,0.77
3,C1-C2-N4-C5 171°; C2-N4-C5-O6 -171°; N4-C5-C7-Si8 -91°; C5-C7-Si8-C9 176°; C7-Si8-C10-Br11 -67°,1.24
4,C1-C2-N4-C5 2°; C2-N4-C5-O6 -11°; N4-C5-C7-Si8 -81°; C5-C7-Si8-C9 -169°; C7-Si8-C10-Br11 52°,2.44
5,C1-C2-N4-C5 -12°; C2-N4-C5-O6 19°; N4-C5-C7-Si8 98°; C5-C7-Si8-C9 -174°; C7-Si8-C10-Br11 67°,2.88

**CC(=O)NC(=O)c1ncc(C)cc1F**

conformer,shape,relative energy (kcal/mol)
1,C1-C2-N4-C5 -1°; C2-N4-C5-O6 0°; N4-C5-C7-N8 -1°,0.00
2,C1-C2-N4-C5 -180°; C2-N4-C5-O6 -1°; N4-C5-C7-N8 1°; hydrogen bond N4-H···N8 2.09 Å,5.05
3,C1-C2-N4-C5 0°; C2-N4-C5-O6 0°; N4-C5-C7-N8 179°,5.37
4,C1-C2-N4-C5 -176°; C2-N4-C5-O6 -161°; N4-C5-C7-N8 58°,6.54
5,C1-C2-N4-C5 -177°; C2-N4-C5-O6 -159°; N4-C5-C7-N8 53°,6.58